Computed isomers (isolated molecules, 298.15 K)

C12H14O2 (±1 kJ/mol)

| isomer | enthalpy above the lowest of these (kJ/mol) |
| --- | --- |
| CC(=O)[C@H]1CO[C@H](c2ccccc2)C1 | 0.0 |
| CC(=O)[C@H]1CO[C@@H](c2ccccc2)C1 | 0.3 |

C5H7ClN2O (±0.8 kJ/mol)

| isomer | enthalpy above the lowest of these (kJ/mol) |
| --- | --- |
| N#C[C@](N)(CCl)[C@H]1CO1 | 0.0 |
| N#C[C@](N)(CCl)[C@@H]1CO1 | 1.1 |

C7H12O (±0.8 kJ/mol)

| isomer | enthalpy above the lowest of these (kJ/mol) |
| --- | --- |
| CO[C@@H]1[C@H]2CCC[C@H]21 | 0.0 |
| CO[C@H]1[C@H]2CCC[C@H]21 | 3.6 |

C12H12O2 (±1 kJ/mol)

| isomer | enthalpy above the lowest of these (kJ/mol) |
| --- | --- |
| C#CC[C@H](/C=C/c1ccco1)OC=C | 0.0 |
| C#CC[C@H](/C=C\c1ccco1)OC=C | 0.6 |

C14H10N2O2 (±3 kJ/mol)

| isomer | enthalpy above the lowest of these (kJ/mol) |
| --- | --- |
| O=C(Oc1ccccc1)c1ccc2[nH]cnc2c1 | 0.0 |
| O=C(Oc1ccccc1)c1cccc2[nH]cnc12 | 15.8 |
| C=Cc1nc(C#N)cc2cccc(C(=O)OC)c12 | 122.9 |
| O=C(Nc1cnoc1)c1cccc2ccccc12 | 149.1 |
| O=C(Cc1ccno1)c1ccc2cnccc2c1 | 187.5 |
| COC(=O)c1ccccc1C#Cc1cncnc1 | 209.3 |

C4H6ClNO (±0.7 kJ/mol)

| isomer | enthalpy above the lowest of these (kJ/mol) |
| --- | --- |
| C[C@H]1C(=O)N[C@@H]1Cl | 0.0 |
| C[C@H]1C(=O)N[C@H]1Cl | 0.9 |